Bonds broken and formed (computed, isolated molecules, 298.15 K, bond dissociation enthalpies in kcal/mol, from a machine-learned potential, ±0.5 kcal/mol)

CC(=O)Nc1csc(C(N)=O)n1 + O -> CC(=O)Nc1csc(O)n1 + NC=O
Broken: C-C in CC(=O)Nc1csc(C(N)=O)n1 103.2, O-H in O 118.6
Formed: C-O in CC(=O)Nc1csc(O)n1 113.6, C-H in NC=O 93.8
ΔH = 221.8 - 207.4 = 14.4 kcal/mol

CSC=CC(=O)O + C -> CSC=CC(C)=O + O
Broken: C-O in CSC=CC(=O)O 108.4, C-H in C 104.7
Formed: C-C in CSC=CC(C)=O 84.0, O-H in O 118.6
ΔH = 213.1 - 202.6 = 10.5 kcal/mol